Relaxed molecules, calculated positions (bohr). Atoms in the order of the SMILES, hydrogens last

**C#C/N=C/C=C\OC(C)=O**

Bonds of each atom but hydrogen, with their lengths:
C1: C2 2.285, H11 2.003
C2: C1 2.285, N3 2.538
N3: C2 2.538, C4 2.435
C4: N3 2.435, C5 2.728, H12 2.058
C5: C4 2.728, C6 2.528, H13 2.040
C6: C5 2.528, O7 2.589, H14 2.039
O7: C6 2.589, C8 2.596
C8: O7 2.596, C9 2.823, O10 2.260
C9: C8 2.823, H15 2.047, H16 2.055, H17 2.056
O10: C8 2.260

Double bonds: N3=C4, C5=C6, C8=O10
Triple bond: C1#C2

Angles: C1–C2–N3 175°, C2–N3–C4 118°, N3–C4–C5 120°, C4–C5–C6 124°, C5–C6–O7 120°, C6–O7–C8 117°, O7–C8–C9 110°, O7–C8–O10 123°, C9–C8–O10 127°

C1: at (-2.673, 7.249, 4.490)
C2: at (-1.215, 6.311, 3.002)
N3: at (0.498, 5.463, 1.333)
C4: at (0.398, 3.123, 0.668)
C5: at (2.206, 2.142, -1.124)
C6: at (2.241, -0.259, -1.914)
O7: at (0.497, -1.952, -1.022)
C8: at (0.649, -4.380, -1.929)
C9: at (-1.376, -5.967, -0.766)
O10: at (2.201, -5.046, -3.431)
H11: at (-3.961, 8.052, 5.797)
H12: at (-1.027, 1.845, 1.425)
H13: at (3.605, 3.431, -1.861)
H14: at (3.582, -1.012, -3.252)
H15: at (-1.237, -7.879, -1.483)
H16: at (-1.171, -5.953, 1.279)
H17: at (-3.217, -5.169, -1.213)

**C=C/C=C(/C=O)SC**

Bonds of each atom but hydrogen, with their lengths:
C1: C2 2.533, H9 2.038, H10 2.046
C2: C1 2.533, C3 2.731, H11 2.045
C3: C2 2.731, C4 2.560, H12 2.053
C4: C3 2.560, C5 2.792, S7 3.314
C5: C4 2.792, O6 2.284, H13 2.090
O6: C5 2.284
S7: C4 3.314, C8 3.413
C8: S7 3.413, H14 2.049, H15 2.053, H16 2.055

Double bonds: C1=C2, C3=C4, C5=O6

Angles: C1–C2–C3 122°, C2–C3–C4 127°, C3–C4–C5 116°, C3–C4–S7 123°, C5–C4–S7 121°, C4–C5–O6 126°, C4–S7–C8 102°

C1: at (-3.878, 1.084, -4.657)
C2: at (-2.093, 1.312, -2.875)
C3: at (-1.019, -0.861, -1.617)
C4: at (0.868, -0.847, 0.113)
C5: at (1.640, -3.331, 1.128)
O6: at (3.407, -3.706, 2.526)
S7: at (2.546, 1.899, 0.903)
C8: at (2.617, 1.720, 4.311)
H9: at (-4.689, 2.719, -5.565)
H10: at (-4.558, -0.756, -5.240)
H11: at (-1.414, 3.158, -2.315)
H12: at (-1.797, -2.691, -2.127)
H13: at (0.424, -4.905, 0.487)
H14: at (3.637, 0.054, 4.928)
H15: at (0.709, 1.737, 5.070)
H16: at (3.603, 3.415, 4.924)

**CC(=O)C/C=C/C(=O)Cc1cccs1**

Bonds of each atom but hydrogen, with their lengths:
C1: C2 2.844, H15 2.065, H16 2.051, H17 2.060
C2: C1 2.844, O3 2.285, C4 2.887
O3: C2 2.285
C4: C2 2.887, C5 2.822, H18 2.057, H19 2.065
C5: C4 2.822, C6 2.526, H20 2.049
C6: C5 2.526, C7 2.793, H21 2.047
C7: C6 2.793, O8 2.296, C9 2.874
O8: C7 2.296
C9: C7 2.874, C10 2.839, H22 2.057, H23 2.060
C10: C9 2.839, C11 2.584, S14 3.248
C11: C10 2.584, C12 2.689, H24 2.042
C12: C11 2.689, C13 2.580, H25 2.039
C13: C12 2.580, S14 3.237, H26 2.035
S14: C10 3.248, C13 3.237

Double bonds: C2=O3, C5=C6, C7=O8
Aromatic bonds: C10:C11, C10:S14, C11:C12, C12:C13, C13:S14

Angles: C1–C2–O3 122°, C1–C2–C4 117°, O3–C2–C4 121°, C2–C4–C5 112°, C4–C5–C6 124°, C5–C6–C7 124°, C6–C7–O8 120°, C6–C7–C9 119°, O8–C7–C9 120°, C7–C9–C10 110°, C9–C10–C11 128°, C9–C10–S14 122°, C11–C10–S14 111°, C10–C11–C12 113°, C11–C12–C13 113°, C12–C13–S14 111°, C10–S14–C13 92°

C1: at (-3.553, -2.571, 1.373)
C2: at (-2.719, -4.700, -0.318)
O3: at (-4.201, -6.013, -1.458)
C4: at (0.123, -5.162, -0.531)
C5: at (1.568, -2.759, -0.848)
C6: at (3.241, -1.867, 0.821)
C7: at (4.535, 0.598, 0.593)
O8: at (6.124, 1.216, 2.131)
C9: at (3.760, 2.401, -1.506)
C10: at (1.162, 3.430, -1.002)
C11: at (0.232, 4.344, 1.229)
C12: at (-2.337, 5.118, 1.054)
C13: at (-3.314, 4.771, -1.308)
S14: at (-1.112, 3.512, -3.319)
H15: at (-3.106, -0.765, 0.478)
H16: at (-5.575, -2.696, 1.692)
H17: at (-2.530, -2.616, 3.160)
H18: at (0.405, -6.437, -2.121)
H19: at (0.728, -6.122, 1.194)
H20: at (1.125, -1.661, -2.520)
H21: at (3.719, -2.927, 2.506)
H22: at (5.154, 3.913, -1.543)
H23: at (3.808, 1.442, -3.329)
H24: at (1.352, 4.449, 2.933)
H25: at (-3.403, 5.900, 2.606)
H26: at (-5.188, 5.201, -1.976)

**CO/C=C\[C@@H](C=O)[C@@H]1CO1**

Bonds of each atom but hydrogen, with their lengths:
C1: O2 2.683, H11 2.048, H12 2.060, H13 2.062
O2: C1 2.683, C3 2.569
C3: O2 2.569, C4 2.517, H14 2.049
C4: C3 2.517, C5 2.833, H15 2.041
C5: C4 2.833, C6 2.875, C8 2.847, H16 2.072
C6: C5 2.875, O7 2.276, H17 2.086
O7: C6 2.276
C8: C5 2.847, C9 2.759, O10 2.696, H18 2.046
C9: C8 2.759, O10 2.705, H19 2.044, H20 2.046
O10: C8 2.696, C9 2.705

Double bonds: C3=C4, C6=O7

Angles: C1–O2–C3 114°, O2–C3–C4 122°, C3–C4–C5 123°, C4–C5–C6 109°, C4–C5–C8 114°, C6–C5–C8 111°, C5–C6–O7 125°, C5–C8–C9 122°, C5–C8–O10 117°, C9–C8–O10 59°, C8–C9–O10 59°, C8–O10–C9 61°

C1: at (3.314, 3.260, -4.413)
O2: at (2.340, 2.218, -2.140)
C3: at (-0.210, 1.910, -2.140)
C4: at (-1.386, 0.609, -0.335)
C5: at (-0.021, -0.577, 1.846)
C6: at (0.181, 1.333, 3.985)
O7: at (-0.314, 0.889, 6.162)
C8: at (-1.195, -3.007, 2.754)
C9: at (-2.383, -4.784, 1.010)
O10: at (-3.881, -3.184, 2.596)
H11: at (5.335, 3.465, -4.149)
H12: at (2.949, 2.007, -6.007)
H13: at (2.479, 5.108, -4.785)
H14: at (-1.223, 2.808, -3.678)
H15: at (-3.423, 0.489, -0.377)
H16: at (1.934, -0.949, 1.268)
H17: at (0.841, 3.219, 3.385)
H18: at (-0.429, -3.724, 4.510)
H19: at (-2.453, -6.770, 1.487)
H20: at (-2.457, -4.323, -0.982)

**CC(=O)CCC(=O)/C=C(/O)[SiH3]**

Bonds of each atom but hydrogen, with their lengths:
C1: C2 2.840, H12 2.060, H13 2.052, H14 2.059
C2: C1 2.840, O3 2.289, C4 2.867
O3: C2 2.289
C4: C2 2.867, C5 2.859, H15 2.059, H16 2.065
C5: C4 2.859, C6 2.845, H17 2.060, H18 2.067
C6: C5 2.845, O7 2.332, C8 2.740
O7: C6 2.332
C8: C6 2.740, C9 2.548, H19 2.042
C9: C8 2.548, O10 2.546, Si11 3.588
O10: C9 2.546, H20 1.821
Si11: C9 3.588, H21 2.773, H22 2.777, H23 2.843

Double bonds: C2=O3, C6=O7, C8=C9

Angles: C1–C2–O3 122°, C1–C2–C4 116°, O3–C2–C4 121°, C2–C4–C5 112°, C4–C5–C6 112°, C5–C6–O7 121°, C5–C6–C8 119°, O7–C6–C8 120°, C6–C8–C9 115°, C8–C9–O10 120°, C8–C9–Si11 122°, O10–C9–Si11 118°

C1: at (2.611, -0.312, 6.046)
C2: at (2.574, 1.146, 3.609)
O3: at (1.526, 3.171, 3.409)
C4: at (3.937, -0.047, 1.387)
C5: at (2.974, 0.960, -1.110)
C6: at (0.281, 0.182, -1.597)
O7: at (-0.781, -1.355, -0.202)
C8: at (-1.044, 1.246, -3.747)
C9: at (-3.445, 0.447, -4.048)
O10: at (-4.847, 1.326, -5.983)
Si11: at (-4.937, -1.909, -1.790)
H12: at (1.359, -1.935, 5.839)
H13: at (1.954, 0.870, 7.589)
H14: at (4.498, -1.035, 6.442)
H15: at (3.738, -2.094, 1.492)
H16: at (5.946, 0.377, 1.611)
H17: at (3.061, 3.018, -1.154)
H18: at (4.118, 0.273, -2.688)
H19: at (-0.144, 2.598, -4.985)
H20: at (-6.495, 0.558, -5.883)
H21: at (-5.449, -0.962, 0.766)
H22: at (-3.951, -4.500, -1.950)
H23: at (-7.479, -2.023, -3.057)

**BrC1=C[C@@H]1Cc1ccccc1**

Bonds of each atom but hydrogen, with their lengths:
Br1: C2 3.486
C2: Br1 3.486, C3 2.441, C4 2.807
C3: C2 2.441, C4 2.887, H12 2.029
C4: C2 2.807, C3 2.887, C5 2.880, H13 2.058
C5: C4 2.880, C6 2.837, H14 2.064, H15 2.064
C6: C5 2.837, C7 2.634, C11 2.634
C7: C6 2.634, C8 2.627, H16 2.047
C8: C7 2.627, C9 2.628, H17 2.043
C9: C8 2.628, C10 2.629, H18 2.042
C10: C9 2.629, C11 2.627, H19 2.042
C11: C6 2.634, C10 2.627, H20 2.046

Double bond: C2=C3
Aromatic bonds: C6:C7, C6:C11, C7:C8, C8:C9, C9:C10, C10:C11

Angles: Br1–C2–C3 148°, Br1–C2–C4 145°, C3–C2–C4 66°, C2–C3–C4 63°, C2–C4–C3 51°, C2–C4–C5 122°, C3–C4–C5 122°, C4–C5–C6 113°, C5–C6–C7 121°, C5–C6–C11 121°, C7–C6–C11 119°, C6–C7–C8 121°, C7–C8–C9 120°, C8–C9–C10 120°, C9–C10–C11 120°, C6–C11–C10 121°

Br1: at (3.132, -4.417, 4.301)
C2: at (-0.053, -3.513, 3.209)
C3: at (-1.932, -3.933, 1.709)
C4: at (-2.146, -1.663, 3.480)
C5: at (-1.941, 1.043, 2.517)
C6: at (-0.403, 1.276, 0.145)
C7: at (-1.545, 1.071, -2.220)
C8: at (-0.115, 1.176, -4.421)
C9: at (2.492, 1.480, -4.284)
C10: at (3.652, 1.683, -1.934)
C11: at (2.211, 1.579, 0.260)
H12: at (-2.816, -4.991, 0.221)
H13: at (-3.381, -1.841, 5.116)
H14: at (-3.848, 1.761, 2.186)
H15: at (-1.116, 2.207, 4.009)
H16: at (-3.575, 0.835, -2.335)
H17: at (-1.031, 1.025, -6.241)
H18: at (3.609, 1.564, -5.991)
H19: at (5.676, 1.924, -1.810)
H20: at (3.124, 1.732, 2.085)